**Bonds broken and formed (computed, gas phase, 298.15 K, bond dissociation enthalpies in kcal/mol, ±0.5 kcal/mol)**

C=Cc1nccc(CC)n1 + ClCl (chlorine) → CCCl (chloroethane) + C=Cc1nccc(Cl)n1
Broken: C-C in C=Cc1nccc(CC)n1 98.6, Cl-Cl in ClCl (chlorine) 57.8
Formed: C-Cl in CCCl (chloroethane) 84.7, C-Cl in C=Cc1nccc(Cl)n1 91.9
ΔH = 156.4 - 176.6 = -20.2 kcal/mol